**Calculated enthalpies of homolysis (isolated molecules, 298.15 K, some bonds left out, ±3 kJ/mol)**

**CC(CSc1ncns1)c1ccc2snnc2c1**

bond  radicals formed                                        enthalpy of homolysis (kJ/mol)
C-C   [CH3] (methyl radical) + [CH](CSc1ncns1)c1ccc2snnc2c1  331.2
C-C   C[CH]c1ccc2snnc2c1 + [CH2]Sc1ncns1                     305.7
C-S   [CH2]C(C)c1ccc2snnc2c1 + [S]c1ncns1                    309.7
C-S   CC(C[S])c1ccc2snnc2c1 + [c]1ncns1                      381.9
C-C   C[CH]CSc1ncns1 + [c]1ccc2snnc2c1                       425.2
C-H   [CH2]C(CSc1ncns1)c1ccc2snnc2c1 + [H] (hydrogen atom)   425.9
C-H   C[C](CSc1ncns1)c1ccc2snnc2c1 + [H] (hydrogen atom)     368.1
C-H   CC([CH]Sc1ncns1)c1ccc2snnc2c1 + [H] (hydrogen atom)    403.4
C-H   CC(CSc1n[c]ns1)c1ccc2snnc2c1 + [H] (hydrogen atom)     472.3
C-H   CC(CSc1ncns1)c1[c]cc2snnc2c1 + [H] (hydrogen atom)     469.9
C-H   CC(CSc1ncns1)c1c[c]c2snnc2c1 + [H] (hydrogen atom)     475.0
C-H   CC(CSc1ncns1)c1[c]c2nnsc2cc1 + [H] (hydrogen atom)     479.3

**CC(C[Si](C)(C)C)C1CCCCC1**

bond  radicals formed                                     enthalpy of homolysis (kJ/mol)
C-C   [CH3] (methyl radical) + C[Si](C)(C)C[CH]C1CCCCC1   351.1
C-C   C[CH]C1CCCCC1 + [CH2][Si](C)(C)C                    349.4
C-Si  [CH2]C(C)C1CCCCC1 + C[Si](C)C                       374.1
C-Si  CC(C[Si](C)C)C1CCCCC1 + [CH3] (methyl radical)      386.2
C-C   C[CH]C[Si](C)(C)C + [CH]1CCCCC1                     348.7
C-H   [CH2]C(C[Si](C)(C)C)C1CCCCC1 + [H] (hydrogen atom)  422.8
C-H   C[C](C[Si](C)(C)C)C1CCCCC1 + [H] (hydrogen atom)    396.2
C-H   CC([CH][Si](C)(C)C)C1CCCCC1 + [H] (hydrogen atom)   402.6
C-H   [CH2][Si](C)(C)CC(C)C1CCCCC1 + [H] (hydrogen atom)  421.8
C-H   CC(C[Si](C)(C)C)[C]1CCCCC1 + [H] (hydrogen atom)    400.3
C-H   CC(C[Si](C)(C)C)C1[CH]CCCC1 + [H] (hydrogen atom)   412.7
C-H   CC(C[Si](C)(C)C)C1C[CH]CCC1 + [H] (hydrogen atom)   414.4
C-H   CC(C[Si](C)(C)C)C1CC[CH]CC1 + [H] (hydrogen atom)   414.1

**CC(Cc1ccncc1)C(=O)Nc1cccc(P(C)C)c1C(N)=O**

bond  radicals formed                                                     enthalpy of homolysis (kJ/mol)
C-C   [CH3] (methyl radical) + CP(C)c1cccc(NC(=O)[CH]Cc2ccncc2)c1C(N)=O   357.2
C-C   [CH2]C(C)C(=O)Nc1cccc(P(C)C)c1C(N)=O + [c]1ccncc1                   444.3
C-C   C[CH]Cc1ccncc1 + CP(C)c1cccc(N[C]=O)c1C(N)=O                        376.4
C-N   CC([C]=O)Cc1ccncc1 + CP(C)c1cccc([NH])c1C(N)=O                      380.5
C-N   CC(Cc1ccncc1)C([NH])=O + CP(C)c1ccc[c]c1C(N)=O                      492.5
C-P   CC(Cc1ccncc1)C(=O)Nc1ccc[c]c1C(N)=O + C[P]C                         336.6
C-P   C[P]c1cccc(NC(=O)C(C)Cc2ccncc2)c1C(N)=O + [CH3] (methyl radical)    304.4
C-C   CC(Cc1ccncc1)C(=O)Nc1[c]c(P(C)C)ccc1 + N[C]=O                       425.5
C-N   CC(Cc1ccncc1)C(=O)Nc1cccc(P(C)C)c1[C]=O + [NH2] (amino radical)     415.6
C-H   [CH2]C(Cc1ccncc1)C(=O)Nc1cccc(P(C)C)c1C(N)=O + [H] (hydrogen atom)  424.2
C-H   C[C](Cc1ccncc1)C(=O)Nc1cccc(P(C)C)c1C(N)=O + [H] (hydrogen atom)    388.4
C-H   CC([CH]c1ccncc1)C(=O)Nc1cccc(P(C)C)c1C(N)=O + [H] (hydrogen atom)   374.5
C-H   CC(Cc1[c]cncc1)C(=O)Nc1cccc(P(C)C)c1C(N)=O + [H] (hydrogen atom)    477.3
C-H   CC(Cc1c[c]ncc1)C(=O)Nc1cccc(P(C)C)c1C(N)=O + [H] (hydrogen atom)    449.5
N-H   CC(Cc1ccncc1)C(=O)[N]c1cccc(P(C)C)c1C(N)=O + [H] (hydrogen atom)    424.2
C-H   CC(Cc1ccncc1)C(=O)Nc1[c]ccc(P(C)C)c1C(N)=O + [H] (hydrogen atom)    475.1
C-H   CC(Cc1ccncc1)C(=O)Nc1c[c]cc(P(C)C)c1C(N)=O + [H] (hydrogen atom)    464.9
C-H   CC(Cc1ccncc1)C(=O)Nc1cc[c]c(P(C)C)c1C(N)=O + [H] (hydrogen atom)    459.5
C-H   [CH2]P(C)c1cccc(NC(=O)C(C)Cc2ccncc2)c1C(N)=O + [H] (hydrogen atom)  409.3